Calculated electron affinities of radicals (isolated molecules, 298.15 K, from a machine-learned potential, ±0.5 kcal/mol):

radical,anion,electron affinity (kcal/mol)
[CH2]C(=O)C1CCCC(C(C)=O)O1,[CH2-]C(=O)C1CCCC(C(C)=O)O1,49.5
O=C[C]1COC(Cl)C1,O=C[C-]1COC(Cl)C1,49.0
[CH2]C(=O)C=CN(C)C,[CH2-]C(=O)C=CN(C)C,39.1
CN(C)C1C[C](O)C(=O)O1,CN(C)C1C[C-](O)C(=O)O1,29.8
CN(C)C1CC([O])C(=O)O1,CN(C)C1CC([O-])C(=O)O1,61.4